Enthalpies of isomers, computed (isolated molecules, 298.15 K)

**C8H9NO (±0.5 kcal/mol)**

isomer: relative enthalpy (kcal/mol)
C=C(C)c1ccnc(O)c1: 0.0
NCc1ccc(C=O)cc1: 1.6
CCc1ccncc1C=O: 2.5
O=CCCc1ccncc1: 5.4
C=Cc1cccc(OC)n1: 11.9
C=CCn1ccc(=O)cc1: 19.9
C=C(/C=C/CC#N)C(C)=O: 25.5
C=C(C)/C=C/[C@H](C#N)C=O: 32.9
CC(=O)/C(=C/C#N)C1CC1: 34.1
NCCC#Cc1ccco1: 50.8
C#CCC[C@](O)(C#N)C=C: 59.6
C#C[C@H]1C(=O)N[C@@H]1C1CC1: 63.4

**C5H10ClNO2 (±0.19 kcal/mol)**

OCN1CC[C@H](Cl)[C@@H]1O: 0.0
OCN1CC[C@H](Cl)[C@H]1O: 1.4

**C5H12BrNO2 (±0.4 kcal/mol)**

COC(Br)(CCN)OC: 0.0
COC(CN)(CBr)OC: 4.8

**C11H19F3O (±0.2 kcal/mol)**

CC[C@H]1CCCCC[C@H](OC(F)(F)F)C1: 0.0
CC[C@H]1CCCCC[C@@H](OC(F)(F)F)C1: 0.9

**C6H9NO2Si (±0.5 kcal/mol)**

N#CC[C@H]1C(=O)OC[C@@H]1[SiH3]: 0.0
N#CC/C(O)=C/C(=O)C[SiH3]: 4.1
N#CCCC(=O)C(=O)C[SiH3]: 9.3
N#CCCOC(=O)/C=C\[SiH3]: 12.9
C=C[C@H]([SiH3])OC(=O)CC#N: 20.7
N#CCC(=O)/C=C/[C@H](O)[SiH3]: 27.5
O/N=C(\C[SiH3])c1ccco1: 46.5
O/N=C(\[SiH3])Cc1ccco1: 51.5

**C7H15BFN3O5S (±0.3 kcal/mol)**

NS(=O)(=O)[C@H]1CN[C@]2(O)N[C@H](B(O)O)[C@@H](F)C[C@H]12: 0.0
NS(=O)(=O)[C@H]1CN[C@]2(O)N[C@@H](B(O)O)[C@H](F)C[C@@H]12: 1.6
NS(=O)(=O)[C@H]1CN[C@@]2(O)N[C@H](B(O)O)[C@H](F)C[C@H]12: 2.9
NS(=O)(=O)[C@H]1CN[C@]2(O)N[C@H](B(O)O)[C@H](F)C[C@H]12: 3.0

**C17H29ClN2 (±0.3 kcal/mol)**

CC(C)(C)CC(C)(C)[C@H]1CN[C@@H](/C=C/C#N)C[C@H](Cl)C1: 0.0
CC(C)(C)CC(C)(C)[C@H]1CN[C@H](/C=C\C#N)C[C@H](Cl)C1: 0.4
CC(C)(C)CC(C)(C)[C@H]1CN[C@H](/C=C/C#N)C[C@H](Cl)C1: 0.9
CC(C)(C)CC(C)(C)[C@H]1CN[C@H](/C=C\C#N)C[C@@H](Cl)C1: 1.1

**C11H14N6S (±0.3 kcal/mol)**

c1nnc2snc(C[C@]34CCNCC[C@H]3N4)c2n1: 0.0
c1nnc2snc(C[C@]34CCNCC[C@@H]3N4)c2n1: 16.7